## Bonds broken and formed (calculated, gas phase, 298.15 K, bond dissociation enthalpies in kcal/mol, ±0.7 kcal/mol)

C=Cc1cccc(S(=O)(=O)NCC(C)(C)C)c1 + ClCl (chlorine) -> C=Cc1cc(S(=O)(=O)NCC(C)(C)C)ccc1Cl + Cl (hydrogen chloride)
Broken: C-H in C=Cc1cccc(S(=O)(=O)NCC(C)(C)C)c1 113.3, Cl-Cl in ClCl (chlorine) 57.8
Formed: C-Cl in C=Cc1cc(S(=O)(=O)NCC(C)(C)C)ccc1Cl 96.4, H-Cl in Cl (hydrogen chloride) 103.0
ΔH = 171.1 - 199.4 = -28.3 kcal/mol